Bond strengths of CC(C)(C)c1cc(CO)n[nH]1, computed (gas phase, 298.15 K, from a machine-learned potential, ±0.02 eV)

bond  radicals formed                   bond dissociation enthalpy (eV)
C-C   [CH3] + C[C](C)c1cc(CO)n[nH]1     3.302
C-C   C[C](C)C + OCc1c[c][nH]n1         4.670
C-C   CC(C)(C)c1c[c]n[nH]1 + [CH2]O     4.566
C-O   [CH2]c1cc(C(C)(C)C)[nH]n1 + [OH]  3.637
C-H   [CH2]C(C)(C)c1cc(CO)n[nH]1 + [H]  4.426
C-H   CC(C)(C)c1[c]c(CO)n[nH]1 + [H]    5.215
C-H   CC(C)(C)c1cc([CH]O)n[nH]1 + [H]   3.611
O-H   CC(C)(C)c1cc(C[O])n[nH]1 + [H]    4.595
N-H   CC(C)(C)C1=CC(CO)=N[N]1 + [H]     4.476